A distorted molecule, computed positions (Å) and forces (eV/Å, ±0.009). Atoms in the order of the SMILES, hydrogens last

## C=C[C@@H](Cl)C=O

Energy above the relaxed shape: 0.563 eV

atom x y z Fx Fy Fz
C1 1.499 1.055 -0.032 -1.960 -0.723 0.470
C2 0.361 0.597 0.546 0.414 0.857 -1.082
C3 -0.806 0.051 -0.223 2.245 -2.858 -0.893
Cl4 -0.620 0.015 -2.022 0.116 0.354 0.489
C5 -0.954 -1.484 0.153 4.587 3.724 -4.304
O6 -1.668 -1.811 0.963 -5.046 -2.470 5.307
H7 2.184 1.476 0.624 1.418 0.641 0.926
H8 1.714 1.103 -1.083 -0.248 -0.264 -0.193
H9 0.199 0.707 1.631 0.150 -0.235 -0.644
H10 -1.712 0.483 -0.022 -2.099 1.300 0.580
H11 -0.230 -2.145 -0.312 0.423 -0.325 -0.657